## Proton affinities, calculated (isolated molecules, 298.15 K, from a machine-learned potential, ±1.8 kJ/mol)

### O=NC(O)CCCO

{"ion_formed": "O=NC(O)CCC[OH2+]", "atom": "O", "proton_affinity_kj_per_mol": 841}

### O=NC(S)C[SiH3]

{"ion_formed": "O=NC([SH2+])C[SiH3]", "atom": "S", "proton_affinity_kj_per_mol": 768}

### O=NCCC(=O)O

{"ion_formed": "O=NCCC(O)=[OH+]", "atom": "O", "proton_affinity_kj_per_mol": 800}

### O=NCCC1CO1

{"ion_formed": "O=NCCC1C[OH+]1", "atom": "O", "proton_affinity_kj_per_mol": 820}

### O=NCCCCO

{"ion_formed": "O=NCCCC[OH2+]", "atom": "O", "proton_affinity_kj_per_mol": 821}

### O=NCCCO

{"ion_formed": "O=NCCC[OH2+]", "atom": "O", "proton_affinity_kj_per_mol": 816}

### O=NCCO

{"ion_formed": "O=NCC[OH2+]", "atom": "O", "proton_affinity_kj_per_mol": 770}